Calculated conformers (gas phase, atoms numbered as in the SMILES, hydrogens last, ±0.004 eV)

CN(/C=C\S)CCl

conformer: shape | ΔE (eV)
- 1: C1-N2-C3-C4 -77°; C3-C4-S5-H13 -13°; C1-N2-C6-Cl7 -66° | 0.000
- 2: C1-N2-C3-C4 -148°; C3-C4-S5-H13 12°; C1-N2-C6-Cl7 -64° | 0.010
- 3: C1-N2-C3-C4 148°; C3-C4-S5-H13 179°; C1-N2-C6-Cl7 65° | 0.040
- 4: C1-N2-C3-C4 154°; C3-C4-S5-H13 -51°; C1-N2-C6-Cl7 -69° | 0.061

15
CN(/C=C\S)CCl conformer 1, 0.000 eV
C 0.26 1.43 -0.06
N -0.36 0.11 -0.14
C 0.39 -0.92 0.50
C 1.48 -1.47 -0.05
S 2.14 -1.09 -1.62
C -1.73 0.09 0.15
Cl -2.15 0.52 1.90
H 0.26 1.81 0.96
H 1.28 1.37 -0.42
H -0.30 2.12 -0.69
H 0.04 -1.26 1.46
H 2.03 -2.22 0.50
H 1.06 -0.42 -2.05
H -2.15 -0.90 0.01
H -2.26 0.84 -0.44

15
CN(/C=C\S)CCl conformer 2, 0.010 eV
C 0.20 1.67 0.60
N 0.17 0.36 -0.03
C -0.23 -0.68 0.84
C 0.23 -1.93 0.75
S 1.41 -2.51 -0.40
C -0.45 0.33 -1.30
Cl -2.25 0.74 -1.26
H 0.85 1.63 1.46
H 0.59 2.40 -0.11
H -0.80 1.99 0.92
H -0.95 -0.43 1.62
H -0.15 -2.69 1.42
H 1.80 -1.29 -0.80
H -0.41 -0.66 -1.73
H -0.02 1.08 -1.96

15
CN(/C=C\S)CCl conformer 3, 0.040 eV
C -0.18 1.73 0.81
N -0.02 0.33 0.43
C 0.24 0.15 -0.95
C 1.00 -0.85 -1.41
S 1.79 -1.99 -0.34
C -0.97 -0.55 0.98
Cl -2.70 -0.24 0.41
H -0.31 1.79 1.89
H -1.06 2.18 0.32
H 0.71 2.28 0.53
H -0.21 0.85 -1.65
H 1.15 -0.98 -2.47
H 2.36 -2.71 -1.31
H -1.02 -0.43 2.06
H -0.77 -1.57 0.70

15
CN(/C=C\S)CCl conformer 4, 0.061 eV
C -0.23 1.11 -1.55
N -0.21 -0.02 -0.63
C 1.05 -0.45 -0.22
C 1.48 -1.08 0.88
S 0.65 -1.62 2.34
C -1.34 -0.15 0.18
Cl -1.50 1.19 1.45
H 0.55 0.97 -2.30
H -1.19 1.14 -2.05
H -0.07 2.05 -1.03
H 1.80 -0.23 -0.96
H 2.53 -1.34 0.88
H 0.04 -0.46 2.65
H -1.32 -1.07 0.75
H -2.25 -0.06 -0.40

CC(C)(C)C[C@H](N)CBr

- 1: C1-C2-C5-C6 -175°; C2-C5-C6-N7 -143°; C5-C6-N7-H22 -180°; C5-C6-C8-Br9 -174° | 0.000
- 2: C1-C2-C5-C6 -68°; C2-C5-C6-N7 -93°; C5-C6-N7-H22 166°; C5-C6-C8-Br9 -71° | 0.011
- 3: C1-C2-C5-C6 -163°; C2-C5-C6-N7 -67°; C5-C6-N7-H22 -173°; C5-C6-C8-Br9 -174° | 0.021
- 4: C1-C2-C5-C6 -81°; C2-C5-C6-N7 -173°; C5-C6-N7-H22 -64°; C5-C6-C8-Br9 60° | 0.041
- 5: C1-C2-C5-C6 53°; C2-C5-C6-N7 -90°; C5-C6-N7-H22 -50°; C5-C6-C8-Br9 -66° | 0.051